# Deprotonation enthalpies of C=CCOC(=O)CCC, calculated (isolated molecules, 298.15 K, machine-learned potential, ±0.02 eV)

ion formed,atom,deprotonation enthalpy (eV)
C=CCOC(=O)[CH-]CC,C,16.024